# Conformers (calculated, gas phase, atoms numbered as in the SMILES, hydrogens last, from a machine-learned potential, ±0.1 kcal/mol)

## O=CC/C=C\c1ccc([N+](=O)[O-])cc1

| conformer | shape | ΔE (kcal/mol) |
| --- | --- | --- |
| 1 | O1-C2-C3-C4 -113°; C2-C3-C4-C5 102°; C4-C5-C6-C7 144°; C8-C9-N10-O11 -1° | 0.00 |
| 2 | O1-C2-C3-C4 -13°; C2-C3-C4-C5 103°; C4-C5-C6-C7 134°; C8-C9-N10-O11 0° | 0.22 |
| 3 | O1-C2-C3-C4 112°; C2-C3-C4-C5 123°; C4-C5-C6-C7 46°; C8-C9-N10-O11 0° | 1.28 |

## O=CC/C=C\c1cccs1

| conformer | shape | ΔE (kcal/mol) |
| --- | --- | --- |
| 1 | O1-C2-C3-C4 -118°; C2-C3-C4-C5 95°; C4-C5-C6-C7 -27° | 0.00 |
| 2 | O1-C2-C3-C4 3°; C2-C3-C4-C5 157°; C4-C5-C6-C7 25° | 0.47 |
| 3 | O1-C2-C3-C4 10°; C2-C3-C4-C5 -99°; C4-C5-C6-C7 42° | 0.85 |
| 4 | O1-C2-C3-C4 124°; C2-C3-C4-C5 101°; C4-C5-C6-C7 -35° | 0.86 |
| 5 | O1-C2-C3-C4 156°; C2-C3-C4-C5 -50°; C4-C5-C6-C7 -26° | 1.35 |

18
O=CC/C=C\c1cccs1 conformer 1, 0.00 kcal/mol
O -2.0987 1.7400 -1.0417
C -1.7383 0.8952 -1.8252
C -1.3908 -0.5227 -1.4427
C 0.0466 -0.8132 -1.7647
C 1.0787 -0.7132 -0.9122
C 1.0412 -0.2970 0.4833
C 0.1730 0.5283 1.1616
C 0.5115 0.6772 2.5312
C 1.6310 -0.0256 2.8785
S 2.2804 -0.8676 1.5427
H -1.6242 1.1396 -2.8961
H -1.6049 -0.6646 -0.3856
H -2.0304 -1.1867 -2.0294
H 0.2668 -1.1300 -2.7761
H 2.0551 -0.9974 -1.2869
H -0.6546 1.0410 0.6955
H -0.0466 1.2868 3.2244
H 2.1043 -0.0903 3.8433

18
O=CC/C=C\c1cccs1 conformer 2, 0.47 kcal/mol
O 0.0524 -3.7998 1.4324
C 0.3678 -3.2589 0.4022
C -0.0244 -1.8580 0.0093
C -0.8000 -1.1358 1.0601
C -0.9022 0.1949 1.1883
C -0.3131 1.2077 0.3224
C 0.0751 1.1584 -0.9971
C 0.5999 2.3882 -1.4708
C 0.6039 3.3605 -0.5109
S -0.0338 2.7850 0.9651
H 0.9819 -3.7934 -0.3442
H 0.8875 -1.3183 -0.2638
H -0.5903 -1.9528 -0.9259
H -1.2930 -1.7603 1.7925
H -1.4648 0.5728 2.0334
H -0.0463 0.2867 -1.6193
H 0.9519 2.5459 -2.4782
H 0.9475 4.3771 -0.5955

18
O=CC/C=C\c1cccs1 conformer 3, 0.85 kcal/mol
O -2.4070 1.5615 -0.8302
C -2.4658 0.3672 -0.9842
C -1.9042 -0.6559 -0.0284
C -1.4530 -0.1135 1.2876
C -0.1891 0.1729 1.6246
C 0.9659 0.0804 0.7348
C 1.0796 0.4555 -0.5813
C 2.3769 0.2310 -1.1137
C 3.2326 -0.3056 -0.1942
S 2.4676 -0.5354 1.3180
H -2.9399 -0.0584 -1.8875
H -1.0802 -1.1469 -0.5563
H -2.6755 -1.4185 0.1114
H -2.2207 0.0440 2.0341
H 0.0075 0.4990 2.6384
H 0.2743 0.9287 -1.1223
H 2.6644 0.4681 -2.1260
H 4.2668 -0.5743 -0.3250

18
O=CC/C=C\c1cccs1 conformer 4, 0.86 kcal/mol
O -2.3930 -1.6753 2.6730
C -1.8033 -1.1563 1.7588
C -0.3716 -1.4612 1.3872
C -0.2696 -1.8937 -0.0433
C 0.1293 -1.1431 -1.0812
C 0.5451 0.2555 -1.0445
C 0.1053 1.3074 -0.2765
C 0.7788 2.5244 -0.5572
C 1.7181 2.3864 -1.5394
S 1.7819 0.7834 -2.1259
H -2.3087 -0.4124 1.1154
H 0.2175 -0.5547 1.5455
H -0.0132 -2.2403 2.0576
H -0.5472 -2.9200 -0.2494
H 0.1896 -1.6241 -2.0503
H -0.7011 1.2257 0.4348
H 0.5706 3.4586 -0.0599
H 2.3714 3.1398 -1.9446

## C#C[C@@H](O)/C=C/C#CC

| conformer | shape | ΔE (kcal/mol) |
| --- | --- | --- |
| 1 | C2-C3-O4-H12 64°; C2-C3-C5-C6 -1° | 0.00 |
| 2 | C2-C3-O4-H12 49°; C2-C3-C5-C6 -131° | 0.60 |
| 3 | C2-C3-O4-H12 -44°; C2-C3-C5-C6 -122° | 0.93 |
| 4 | C2-C3-O4-H12 -54°; C2-C3-C5-C6 7° | 0.97 |
| 5 | C2-C3-O4-H12 -39°; C2-C3-C5-C6 118° | 1.01 |

17
C#C[C@@H](O)/C=C/C#CC conformer 1, 0.00 kcal/mol
C -3.0137 0.0697 -2.1593
C -2.4629 0.7529 -1.3335
C -1.8110 1.5696 -0.3022
O -2.6770 1.8021 0.8040
C -0.5032 0.9979 0.1689
C 0.0373 -0.1454 -0.2690
C 1.2721 -0.6628 0.2177
C 2.3167 -1.1234 0.6146
C 3.5801 -1.6703 1.0961
H -3.5034 -0.5213 -2.8929
H -1.6321 2.5634 -0.7153
H -2.8629 0.9493 1.2062
H -0.0070 1.5805 0.9346
H -0.4727 -0.7165 -1.0355
H 4.2979 -1.7492 0.2816
H 4.0082 -1.0330 1.8672
H 3.4336 -2.6635 1.5167

17
C#C[C@@H](O)/C=C/C#CC conformer 2, 0.60 kcal/mol
C -2.9704 -2.7874 -0.0383
C -1.8919 -2.4755 0.3994
C -0.5630 -2.0765 0.8880
O 0.4545 -2.9091 0.3680
C -0.3355 -0.6114 0.6125
C 0.7733 -0.1392 0.0340
C 0.9909 1.2445 -0.2283
C 1.2063 2.4098 -0.4657
C 1.4595 3.8186 -0.7473
H -3.9228 -3.0694 -0.4135
H -0.5361 -2.2369 1.9681
H 0.3259 -2.9673 -0.5824
H -1.1294 0.0594 0.9148
H 1.5582 -0.8297 -0.2464
H 2.1222 3.9258 -1.6039
H 0.5304 4.3410 -0.9668
H 1.9278 4.3031 0.1077

17
C#C[C@@H](O)/C=C/C#CC conformer 3, 0.93 kcal/mol
C 0.8668 0.5139 -3.9112
C 0.1700 0.0087 -3.0678
C -0.6905 -0.6328 -2.0617
O -0.4212 -2.0189 -1.9541
C -0.5091 0.0150 -0.7198
C -0.1213 -0.6509 0.3722
C 0.0426 -0.0270 1.6432
C 0.1948 0.4759 2.7316
C 0.3819 1.0888 4.0420
H 1.4879 0.9626 -4.6462
H -1.7307 -0.4801 -2.3739
H -0.3329 -2.3704 -2.8419
H -0.7175 1.0759 -0.6783
H 0.0830 -1.7102 0.3002
H -0.3163 0.6724 4.7660
H 0.2200 2.1637 3.9929
H 1.3923 0.9133 4.4070

17
C#C[C@@H](O)/C=C/C#CC conformer 4, 0.97 kcal/mol
C -1.5569 2.9215 1.6203
C -0.6486 2.1393 1.7445
C 0.4678 1.2075 1.9403
O 0.3486 0.4970 3.1697
C 0.5876 0.1733 0.8615
C -0.1438 0.1515 -0.2571
C 0.0116 -0.8353 -1.2730
C 0.1191 -1.6608 -2.1491
C 0.2498 -2.6670 -3.1968
H -2.3617 3.6045 1.5063
H 1.3934 1.7948 1.9519
H 0.2422 1.1416 3.8728
H 1.3405 -0.5820 1.0444
H -0.8986 0.9119 -0.4161
H 0.5143 -2.2041 -4.1458
H 1.0223 -3.3898 -2.9428
H -0.6876 -3.2039 -3.3311

## C#C[C@@H](O)/C=C\C#CC

| conformer | shape | ΔE (kcal/mol) |
| --- | --- | --- |
| 1 | C2-C3-O4-H12 -45°; C2-C3-C5-C6 110° | 0.00 |
| 2 | C2-C3-O4-H12 45°; C2-C3-C5-C6 117° | 0.17 |
| 3 | C2-C3-O4-H12 -180°; C2-C3-C5-C6 124° | 0.25 |
| 4 | C2-C3-O4-H12 67°; C2-C3-C5-C6 -79° | 0.61 |
| 5 | C2-C3-O4-H12 68°; C2-C3-C5-C6 -82° | 0.62 |

17
C#C[C@@H](O)/C=C\C#CC conformer 1, 0.00 kcal/mol
C -0.5300 2.1027 -2.6915
C -0.2760 1.0427 -2.1768
C 0.0100 -0.2623 -1.5640
O -0.0645 -1.3089 -2.5269
C 1.3939 -0.2910 -0.9936
C 1.6626 -0.3146 0.3177
C 0.6726 -0.3121 1.3438
C -0.1426 -0.3052 2.2365
C -1.1322 -0.2948 3.3077
H -0.7453 3.0390 -3.1431
H -0.7087 -0.4304 -0.7578
H -0.8575 -1.1710 -3.0495
H 2.1997 -0.2893 -1.7147
H 2.6952 -0.3307 0.6405
H -0.9964 0.5766 3.9457
H -2.1408 -0.2648 2.9002
H -1.0401 -1.1858 3.9259

17
C#C[C@@H](O)/C=C\C#CC conformer 2, 0.17 kcal/mol
C -0.5377 0.4593 3.4993
C -0.5803 -0.0926 2.4284
C -0.6994 -0.7698 1.1309
O -1.1331 -2.1164 1.2919
C -1.6221 -0.0035 0.2275
C -1.2470 0.5537 -0.9313
C 0.0795 0.5103 -1.4523
C 1.1953 0.4906 -1.9173
C 2.5432 0.4588 -2.4733
H -0.4819 0.9454 4.4415
H 0.2826 -0.8315 0.6642
H -1.8587 -2.1196 1.9209
H -2.6509 0.0851 0.5540
H -1.9833 1.0805 -1.5240
H 2.7061 -0.4613 -3.0318
H 2.7001 1.2987 -3.1473
H 3.2876 0.5124 -1.6813

17
C#C[C@@H](O)/C=C\C#CC conformer 3, 0.25 kcal/mol
C -0.9251 1.3343 -3.3611
C -0.6425 1.3675 -2.1908
C -0.3220 1.3586 -0.7625
O -0.0439 2.7022 -0.3727
C -1.4661 0.8019 0.0334
C -1.3569 -0.2378 0.8726
C -0.1549 -0.9722 1.0975
C 0.8460 -1.6154 1.3127
C 2.0515 -2.3968 1.5664
H -1.1658 1.3146 -4.3948
H 0.5583 0.7287 -0.6091
H 0.1652 2.6813 0.5648
H -2.4162 1.3066 -0.0811
H -2.2305 -0.5619 1.4236
H 1.9028 -3.4336 1.2709
H 2.8949 -1.9998 1.0053
H 2.3052 -2.3783 2.6248

17
C#C[C@@H](O)/C=C\C#CC conformer 4, 0.61 kcal/mol
C -1.0841 -2.1992 -1.6528
C -1.4763 -1.2267 -1.0584
C -1.9363 -0.0297 -0.3325
O -1.7031 -0.1321 1.0580
C -1.3357 1.2125 -0.9597
C -0.0822 1.6361 -0.7515
C 0.8620 0.9632 0.0788
C 1.6674 0.3892 0.7760
C 2.6356 -0.3085 1.6155
H -0.7367 -3.0583 -2.1706
H -3.0194 0.0281 -0.4303
H -0.7489 -0.1157 1.1909
H -1.9708 1.7761 -1.6294
H 0.2582 2.5393 -1.2401
H 2.7734 0.2161 2.5591
H 2.2969 -1.3200 1.8315
H 3.6001 -0.3705 1.1156